# Conformers (calculated, isolated molecules, atoms numbered as in the SMILES, hydrogens last, machine-learned potential, ±0.004 eV)

## O=C(CBr)OC(=O)Cc1ccc(Cl)cc1

conformer: shape | ΔE (eV)
- 1: O1-C2-C3-Br4 126°; O1-C2-O5-C6 146°; C2-O5-C6-O7 -17°; O5-C6-C8-C9 -74°; C6-C8-C9-C10 90° | 0.000
- 2: O1-C2-C3-Br4 3°; O1-C2-O5-C6 25°; C2-O5-C6-O7 -143°; O5-C6-C8-C9 40°; C6-C8-C9-C10 64° | 0.033
- 3: O1-C2-C3-Br4 128°; O1-C2-O5-C6 145°; C2-O5-C6-O7 -18°; O5-C6-C8-C9 75°; C6-C8-C9-C10 -92° | 0.053
- 4: O1-C2-C3-Br4 127°; O1-C2-O5-C6 145°; C2-O5-C6-O7 -16°; O5-C6-C8-C9 80°; C6-C8-C9-C10 80° | 0.054
- 5: O1-C2-C3-Br4 97°; O1-C2-O5-C6 12°; C2-O5-C6-O7 -139°; O5-C6-C8-C9 41°; C6-C8-C9-C10 -117° | 0.069

## O=C(CBr)OC(=O)Cc1ccc([N+](=O)[O-])cc1

- 1: O1-C2-C3-Br4 108°; O1-C2-O5-C6 -13°; C2-O5-C6-O7 142°; O5-C6-C8-C9 -43°; C6-C8-C9-C10 121° | 0.000
- 2: O1-C2-C3-Br4 -126°; O1-C2-O5-C6 -142°; C2-O5-C6-O7 15°; O5-C6-C8-C9 78°; C6-C8-C9-C10 -92° | 0.007
- 3: O1-C2-C3-Br4 130°; O1-C2-O5-C6 146°; C2-O5-C6-O7 -22°; O5-C6-C8-C9 -176°; C6-C8-C9-C10 -89° | 0.040
- 4: O1-C2-C3-Br4 -6°; O1-C2-O5-C6 21°; C2-O5-C6-O7 -141°; O5-C6-C8-C9 42°; C6-C8-C9-C10 69° | 0.058
- 5: O1-C2-C3-Br4 128°; O1-C2-O5-C6 144°; C2-O5-C6-O7 -16°; O5-C6-C8-C9 82°; C6-C8-C9-C10 79° | 0.060

## O=C(CBr)OC(=O)Cc1ccco1

- 1: O1-C2-C3-Br4 0°; O1-C2-O5-C6 25°; C2-O5-C6-O7 -140°; O5-C6-C8-C9 35°; C6-C8-C9-C10 -109° | 0.000
- 2: O1-C2-C3-Br4 126°; O1-C2-O5-C6 144°; C2-O5-C6-O7 -19°; O5-C6-C8-C9 -75°; C6-C8-C9-C10 100° | 0.013
- 3: O1-C2-C3-Br4 128°; O1-C2-O5-C6 146°; C2-O5-C6-O7 -20°; O5-C6-C8-C9 169°; C6-C8-C9-C10 106° | 0.032
- 4: O1-C2-C3-Br4 105°; O1-C2-O5-C6 15°; C2-O5-C6-O7 -134°; O5-C6-C8-C9 34°; C6-C8-C9-C10 -110° | 0.035
- 5: O1-C2-C3-Br4 130°; O1-C2-O5-C6 144°; C2-O5-C6-O7 -18°; O5-C6-C8-C9 53°; C6-C8-C9-C10 -116° | 0.056